**Reaction thermochemistry (computed, gas phase, 298.15 K, from a machine-learned potential, ±0.6 kcal/mol)**

reaction	type	ΔH (kcal/mol)	ΔG (kcal/mol)
O=CC1C=N1 + ClCl ⇌ O=CC1(Cl)C=N1 + Cl	chlorination of a saturated carbon	-28.5	-28.1
O=CC1C=N1 + [H][H] ⇌ O=CC1CN1	hydrogenation of the C=N bond	-35.5	-26.3
NNCOC1(Cl)NC1(Br)C(N)=O + ClCl ⇌ NNC(Cl)OC1(Cl)NC1(Br)C(N)=O + Cl	chlorination of a saturated carbon	-28.9	-28.8
NNCOC1(Cl)NC1(Br)C(N)=O + O ⇌ N + NNCOC1(Cl)NC1(Br)C(=O)O	hydrolysis of the C(=O)-N bond	5.4	5.1